# Bond strengths of O=CC(CCl)Cc1ccc([N+](=O)[O-])cc1, computed (gas phase, 298.15 K, ±0.6 kcal/mol)

| bond | radicals formed | bond dissociation enthalpy (kcal/mol) |
| --- | --- | --- |
| C-H | O=CC(CCl)Cc1c[c]c([N+](=O)[O-])cc1 + [H] (hydrogen atom) | 115.5 |
| C-H | O=CC(CCl)Cc1[c]cc([N+](=O)[O-])cc1 + [H] (hydrogen atom) | 113.3 |
| C-C | [CH2]C(C=O)CCl + O=[N+]([O-])c1cc[c]cc1 | 104.6 |
| C-H | O=CC([CH]Cl)Cc1ccc([N+](=O)[O-])cc1 + [H] (hydrogen atom) | 98.0 |
| C-H | O=[C]C(CCl)Cc1ccc([N+](=O)[O-])cc1 + [H] (hydrogen atom) | 89.6 |
| C-H | O=CC([CH]c1ccc([N+](=O)[O-])cc1)CCl + [H] (hydrogen atom) | 89.2 |
| C-H | O=C[C](CCl)Cc1ccc([N+](=O)[O-])cc1 + [H] (hydrogen atom) | 88.0 |
| C-Cl | [CH2]C(C=O)Cc1ccc([N+](=O)[O-])cc1 + [Cl] (chlorine atom) | 84.4 |
| C-C | [CH]=O (formyl radical) + O=[N+]([O-])c1ccc(C[CH]CCl)cc1 | 80.6 |
| C-C | O=C[CH]Cc1ccc([N+](=O)[O-])cc1 + [CH2]Cl | 78.5 |
| C-N | O=CC(CCl)Cc1cc[c]cc1 + O=[N+][O-] | 73.8 |
| C-C | O=C[CH]CCl + [CH2]c1ccc([N+](=O)[O-])cc1 | 68.8 |